**Conformers, calculated (isolated molecules, atoms numbered as in the SMILES, hydrogens last, machine-learned potential, ±0.4 kJ/mol)**

CC(=O)OCCC(C)(C)C:

| conformer | shape | relative energy (kJ/mol) |
| --- | --- | --- |
| 1 | C1-C2-O4-C5 179°; C2-O4-C5-C6 -85°; O4-C5-C6-C7 -179°; C5-C6-C7-C8 -62° | 0.0 |
| 2 | C1-C2-O4-C5 180°; C2-O4-C5-C6 -179°; O4-C5-C6-C7 -180°; C5-C6-C7-C8 -180° | 0.2 |
| 3 | C1-C2-O4-C5 178°; C2-O4-C5-C6 -80°; O4-C5-C6-C7 -68°; C5-C6-C7-C8 65° | 1.8 |
| 4 | C1-C2-O4-C5 -179°; C2-O4-C5-C6 179°; O4-C5-C6-C7 -75°; C5-C6-C7-C8 63° | 2.5 |
| 5 | C1-C2-O4-C5 0°; C2-O4-C5-C6 -180°; O4-C5-C6-C7 -180°; C5-C6-C7-C8 61° | 29.6 |

COC(=O)c1ccncc1S(=O)(=O)Nc1ccncn1:

| conformer | shape | relative energy (kJ/mol) |
| --- | --- | --- |
| 1 | C1-O2-C3-O4 -2°; O2-C3-C5-C6 45°; C9-C10-S11-O12 -6°; C10-S11-N14-C15 -67°; S11-N14-C15-C16 -37°; hydrogen bond N14-H···O4 2.05 Å | 0.0 |
| 2 | C1-O2-C3-O4 7°; O2-C3-C5-C6 -129°; C9-C10-S11-O12 -11°; C10-S11-N14-C15 -63°; S11-N14-C15-C16 -36° | 4.8 |
| 3 | C1-O2-C3-O4 -3°; O2-C3-C5-C6 50°; C9-C10-S11-O12 -140°; C10-S11-N14-C15 -55°; S11-N14-C15-C16 167°; hydrogen bond N14-H···O4 2.18 Å | 8.9 |
| 4 | C1-O2-C3-O4 3°; O2-C3-C5-C6 -32°; C9-C10-S11-O12 -107°; C10-S11-N14-C15 -53°; S11-N14-C15-C16 -42°; hydrogen bond N14-H···O4 2.08 Å | 9.2 |
| 5 | C1-O2-C3-O4 3°; O2-C3-C5-C6 -27°; C9-C10-S11-O12 -110°; C10-S11-N14-C15 -53°; S11-N14-C15-C16 -44°; hydrogen bond N14-H···O4 2.04 Å | 9.3 |

C=C[C@H]1CCC[C@H]1C(F)F:

| conformer | shape | relative energy (kJ/mol) |
| --- | --- | --- |
| 1 | C1-C2-C3-C4 124°; C6-C7-C8-F9 -60° | 0.0 |
| 2 | C1-C2-C3-C4 131°; C6-C7-C8-F9 -61° | 1.2 |
| 3 | C1-C2-C3-C4 -9°; C6-C7-C8-F9 -66° | 3.0 |
| 4 | C1-C2-C3-C4 0°; C6-C7-C8-F9 -69° | 5.3 |
| 5 | C1-C2-C3-C4 121°; C6-C7-C8-F9 66° | 8.8 |

C=C[C@H]1CCC[C@@H]1C(F)F:

| conformer | shape | relative energy (kJ/mol) |
| --- | --- | --- |
| 1 | C1-C2-C3-C4 126°; C6-C7-C8-F9 62° | 0.0 |
| 2 | C1-C2-C3-C4 114°; C6-C7-C8-F9 175° | 4.1 |
| 3 | C1-C2-C3-C4 -111°; C6-C7-C8-F9 -57° | 6.2 |
| 4 | C1-C2-C3-C4 -2°; C6-C7-C8-F9 -178° | 7.0 |
| 5 | C1-C2-C3-C4 117°; C6-C7-C8-F9 177° | 7.2 |

FC(F)(F)C/N=C/CC1CC1:

| conformer | shape | relative energy (kJ/mol) |
| --- | --- | --- |
| 1 | F1-C2-C5-N6 -60°; C2-C5-N6-C7 -122°; N6-C7-C8-C9 -119°; C7-C8-C9-C10 -82° | 0.0 |
| 2 | F1-C2-C5-N6 59°; C2-C5-N6-C7 -125°; N6-C7-C8-C9 116°; C7-C8-C9-C10 152° | 0.4 |
| 3 | F1-C2-C5-N6 180°; C2-C5-N6-C7 -121°; N6-C7-C8-C9 -119°; C7-C8-C9-C10 149° | 0.4 |
| 4 | F1-C2-C5-N6 59°; C2-C5-N6-C7 119°; N6-C7-C8-C9 117°; C7-C8-C9-C10 -77° | 0.4 |

FC(F)(F)C/N=C\CC1CC1:

| conformer | shape | relative energy (kJ/mol) |
| --- | --- | --- |
| 1 | F1-C2-C5-N6 62°; C2-C5-N6-C7 171°; N6-C7-C8-C9 -105°; C7-C8-C9-C10 -81° | 0.0 |
| 2 | F1-C2-C5-N6 61°; C2-C5-N6-C7 -162°; N6-C7-C8-C9 102°; C7-C8-C9-C10 154° | 0.1 |
| 3 | F1-C2-C5-N6 177°; C2-C5-N6-C7 97°; N6-C7-C8-C9 -121°; C7-C8-C9-C10 -82° | 0.2 |
| 4 | F1-C2-C5-N6 -179°; C2-C5-N6-C7 173°; N6-C7-C8-C9 -128°; C7-C8-C9-C10 154° | 0.4 |
| 5 | F1-C2-C5-N6 64°; C2-C5-N6-C7 -103°; N6-C7-C8-C9 143°; C7-C8-C9-C10 -81° | 0.4 |